Calculated electron affinities of radicals (gas phase, 298.15 K, ±0.02 eV)

| radical | anion | electron affinity (eV) |
| --- | --- | --- |
| CSCC([NH])=N | CSCC(=N)[NH-] | 2.262 |
| [CH2]S(=O)(=O)CC(=N)N | [CH2-]S(=O)(=O)CC(=N)N | 2.646 |
| CS(=O)(=O)[CH]C(=N)N | CS(=O)(=O)[CH-]C(=N)N | 2.756 |
| CS(=O)(=O)CC([NH])=N | CS(=O)(=O)CC(=N)[NH-] | 2.772 |